Enthalpies of isomers, computed (gas phase, 298.15 K, ±1.4 kJ/mol):

**C8H15N4P**

isomer: relative enthalpy (kJ/mol)
CP(C)c1cnc(NN)c(CN)c1: 0
CN(c1cncc(NN)c1)P(C)C: 39
CP(C)CNc1cc(CN)cnn1: 43
CP(C)[C@@H]1C[C@H](NN)c2cn[nH]c21: 100
CP(C)CNCCc1ccnnn1: 148

**C14H26N4O3SSi**

C[C@@](N)(NS(=O)(=O)[C@H]1CCN[C@@H]1[Si](C)(C)C)Oc1ccccn1: 0
C[C@@](N)(NS(=O)(=O)[C@H]1CCN[C@H]1[Si](C)(C)C)Oc1ccccn1: 3
C[C@@](N)(NS(=O)(=O)[C@@H]1CCN[C@H]1[Si](C)(C)C)Oc1ccccn1: 3
C[C@@](N)(NS(=O)(=O)[C@@H]1CCN[C@@H]1[Si](C)(C)C)Oc1ccccn1: 10

**C16H29ClN2O**

CC(C)(C)[C@@]1(Cl)COC[C@@H]1C[C@H]1C[C@H]2CCN[C@H]2CN1: 0
CC(C)(C)[C@@]1(Cl)COC[C@@H]1C[C@@H]1C[C@@H]2CCN[C@@H]2CN1: 3
CC(C)(C)[C@@]1(Cl)COC[C@@H]1C[C@H]1C[C@@H]2CCN[C@H]2CN1: 20
CC(C)(C)[C@@]1(Cl)COC[C@@H]1C[C@@H]1C[C@H]2CCN[C@@H]2CN1: 34